# Computed electron affinities of radicals (isolated molecules, 298.15 K, ±3 kJ/mol)

{"radical": "CC#CC=NOC(=O)[CH]c1ccc(Cl)cc1", "anion": "CC#CC=NOC(=O)[CH-]c1ccc(Cl)cc1", "electron_affinity_kj_per_mol": 229}